Calculated electron affinities of radicals (gas phase, 298.15 K, from a machine-learned potential, ±3 kJ/mol)

radical: anion; electron affinity (kJ/mol)
- CC1CCC2OCC2[N]1: CC1CCC2OCC2[N-]1; 106
- CC1CCCC(CC2=C(S)C(N=Nc3ccccc3)=N[N]2)C1: CC1CCCC(Cc2[n-]nc(N=Nc3ccccc3)c2S)C1; 322
- CC1CCCC(Cc2[nH]nc(N=Nc3ccccc3)c2[S])C1: CC1CCCC(Cc2[nH]nc(N=Nc3ccccc3)c2[S-])C1; 234
- CC1CCCC([O])CC1: CC1CCCC([O-])CC1; 191